Geometry and vibrations of O=C(Nc1nnnc2cscc12)[C@@H]1CN[C@@H]2CCCO[C@@H]21, C13H15N5O2S (calculated, isolated molecules, Å, at the energy minimum)

36
O=C(Nc1nnnc2cscc12)[C@@H]1CN[C@@H]2CCCO[C@@H]21 C13H15N5O2S
H 1.74 -1.93 0.04
H -1.57 -2.58 -1.55
H -3.94 -2.69 1.25
H -0.33 0.79 0.32
C 0.33 -1.85 -1.60
C -0.24 -1.67 0.73
C 2.80 5.40 -0.48
C -2.47 -1.12 1.29
N 0.43 5.20 0.00
C 3.22 2.95 -0.56
C 1.44 0.08 -0.38
H -3.16 -0.28 1.21
H -2.22 -1.27 2.35
H -3.36 -2.19 -0.33
H 0.11 -3.76 0.49
H -0.14 -1.05 -2.16
C -0.66 -3.04 0.20
C 1.66 4.65 -0.25
C 0.72 2.47 -0.05
H 2.88 6.47 -0.49
O 2.54 0.24 -0.87
C 1.90 3.24 -0.30
H -1.86 -3.81 1.79
O -1.30 -0.73 0.58
N -0.65 -2.89 -1.26
C 0.88 -1.32 -0.24
H -2.33 -4.38 0.20
N -0.43 3.06 0.21
H 3.68 1.98 -0.67
N 0.60 1.09 0.03
S 4.12 4.37 -0.73
H 1.14 -2.25 -2.20
C -2.00 -3.50 0.75
C -3.05 -2.39 0.70
H 0.09 -1.69 1.78
N -0.56 4.42 0.22

Vibrational wavenumbers, cm⁻¹: 10, 21, 44, 55, 75, 112, 140, 158, 178, 189, 212, 251, 266, 285, 318, 361, 377, 443, 474, 482, 505, 510, 520, 569, 605, 615, 649, 692, 699, 721, 728, 757, 786, 810, 816, 828, 839, 861, 872, 891, 893, 898, 910, 926, 934, 980, 983, 991, 1017, 1046, 1067, 1076, 1106, 1110, 1122, 1157, 1163, 1171, 1214, 1218, 1239, 1248, 1271, 1279, 1305, 1308, 1312, 1339, 1344, 1362, 1372, 1378, 1391, 1394, 1401, 1420, 1428, 1476, 1478, 1487, 1488, 1496, 1511, 1524, 1557, 1620, 1754, 2999, 3015, 3025, 3043, 3046, 3058, 3078, 3090, 3098, 3110, 3123, 3267, 3292, 3435, 3549
Zero-point energy: 748.4 kJ/mol
Entropy at 298.15 K (vibrations below 60 cm^-1 counted as 60): 560.0 J/(mol K)
Rotational constants (GHz): 0.707, 0.146, 0.126